Reaction enthalpies from bond strengths, computed (gas phase, 298.15 K, bond dissociation enthalpies in kJ/mol, ±2 kJ/mol)

CC(=O)Oc1ccnc(C#N)n1 + [H][H] → CC(=O)O + N#Cc1ncccn1: ΔH -60 kJ/mol
  broken: O-C in CC(=O)Oc1ccnc(C#N)n1 414, H-H in [H][H] 435
  formed: O-H in CC(=O)O 457, C-H in N#Cc1ncccn1 452

COC(=O)c1cc[nH]n1 + C → CC(=O)c1cc[nH]n1 + CO: ΔH 51 kJ/mol
  broken: C-O in COC(=O)c1cc[nH]n1 417, C-H in C 438
  formed: C-C in CC(=O)c1cc[nH]n1 366, O-H in CO 438